Reaction energies, calculated (isolated molecules, 298.15 K, ±0.6 kcal/mol)

{"reaction": "CC1COC(C=O)C1 + hydroxylamine, NO -> CC1COC(C=NO)C1 + water, O", "reaction_enthalpy_kcal_per_mol": -13.1}
{"reaction": "CC1COC(C=O)C1 + water, O -> CC1COC(C(O)O)C1", "reaction_enthalpy_kcal_per_mol": -9.9}
{"reaction": "CC1COC(CO)C1 + methane, C -> CC1COC(C)C1 + methanol, CO", "reaction_enthalpy_kcal_per_mol": 7.2}
{"reaction": "CC1COC(CO)C1 + chlorine, ClCl -> OCC1CC(CCl)CO1 + hydrogen chloride, Cl", "reaction_enthalpy_kcal_per_mol": -27.8}
{"reaction": "CC1COC(Cc2ccccc2)C1 + nitric acid, O[N+](=O)[O-] -> CC1COC(Cc2ccccc2[N+](=O)[O-])C1 + water, O", "reaction_enthalpy_kcal_per_mol": -28.7}
{"reaction": "CC1COC(Cc2ccccc2)C1 + methane, C -> CC1COC(C)C1 + toluene, Cc1ccccc1", "reaction_enthalpy_kcal_per_mol": 3.9}